Tautomers (calculated, gas phase, 298.15 K, ±1.6 kJ/mol):

tautomer A: tautomer B | ΔH (A to B) (kJ/mol) | ΔG (A to B) (kJ/mol) | B at equilibrium (%)
- CC(CCC#N)=[N+]([O-])O: CC(CCC#N)[N+](=O)[O-] | -41.9 | -40.2 | >99
- CSSC=C(N)O: CSSCC(N)=O | -71.2 | -72.0 | >99
- CSSCC(=N)O: CSSCC(N)=O | -50.4 | -52.4 | >99
- CP(C)N=C(O)O: CP(C)NC(=O)O | -71.8 | -71.6 | >99
- OCCc1c[nH]nn1: OCCc1cn[nH]n1 | -11.6 | -11.8 | >99
- OCCc1cnn[nH]1: OCCc1cn[nH]n1 | -12.5 | -11.3 | 99
- N=CCC=CCCO: NC=CC=CCCO | -5.8 | -9.6 | 98
- C=C(O)OC(C)N=[N+]=[N-]: CC(=O)OC(C)N=[N+]=[N-] | -110.0 | -112.2 | >99
- CC(O)C(O)C(=O)C=O: CC(=O)C(O)C(=O)CO | -42.3 | -40.5 | >99
- CC(=O)C(O)=C(O)CO: CC(=O)C(O)C(=O)CO | -11.4 | -11.8 | >99
- CC(=O)C(=O)C(O)CO: CC(=O)C(O)C(=O)CO | -15.2 | -11.8 | >99
- C=C(O)C(O)=C(O)CO: CC(=O)C(O)C(=O)CO | -81.6 | -83.9 | >99